## Calculated conformers of CNCC[C@@](/C=N\O)(O[C@@H]1[C@H](O)[C@@H]1OC)[Si](C)(C)C (isolated molecules, atoms numbered as in the SMILES, hydrogens last, ±0.1 kcal/mol)

conformer: shape | relative energy (kcal/mol)
1: C1-N2-C3-C4 179°; N2-C3-C4-C5 -175°; C3-C4-C5-C6 -52°; C4-C5-C6-N7 -72°; C6-N7-O8-H29 -179°; hydrogen bond O12-H···O9 2.05 Å | 0.00
2: C1-N2-C3-C4 70°; N2-C3-C4-C5 69°; C3-C4-C5-C6 -178°; C4-C5-C6-N7 -61°; C6-N7-O8-H29 -179°; hydrogen bond O12-H···O9 2.06 Å | 1.20
3: C1-N2-C3-C4 -180°; N2-C3-C4-C5 -177°; C3-C4-C5-C6 -49°; C4-C5-C6-N7 -46°; C6-N7-O8-H29 180°; hydrogen bond O12-H···O9 2.04 Å | 1.72
4: C1-N2-C3-C4 -177°; N2-C3-C4-C5 -46°; C3-C4-C5-C6 -31°; C4-C5-C6-N7 -55°; C6-N7-O8-H29 -179°; hydrogen bond N2-H···O12 2.06 Å; hydrogen bond O12-H···O14 2.05 Å | 3.01
5: C1-N2-C3-C4 -177°; N2-C3-C4-C5 180°; C3-C4-C5-C6 66°; C4-C5-C6-N7 -156°; C6-N7-O8-H29 174°; hydrogen bond O12-H···O9 2.07 Å | 3.23